# Conformers of [N-]=[N+]=CCOC(F)(F)F (calculated, isolated molecules, atoms numbered as in the SMILES, hydrogens last, ±0.4 kJ/mol)

conformer	shape	relative energy (kJ/mol)
1	N2-C3-C4-O5 -94°; C3-C4-O5-C6 91°; C4-O5-C6-F7 64°	0.00
2	N2-C3-C4-O5 87°; C3-C4-O5-C6 -179°; C4-O5-C6-F7 -179°	0.17
3	N2-C3-C4-O5 87°; C3-C4-O5-C6 91°; C4-O5-C6-F7 64°	0.69
4	N2-C3-C4-O5 0°; C3-C4-O5-C6 179°; C4-O5-C6-F7 60°	17.35

12
[N-]=[N+]=CCOC(F)(F)F conformer 1, 0.00 kJ/mol
N 2.219 1.682 -0.827
N 1.880 0.694 -0.387
C 1.485 -0.453 0.090
C 0.151 -0.969 -0.279
O -0.901 -0.632 0.674
C -1.557 0.502 0.421
F -2.233 0.459 -0.736
F -0.744 1.566 0.335
F -2.421 0.718 1.395
H 2.113 -0.884 0.849
H 0.159 -2.053 -0.267
H -0.150 -0.631 -1.269

12
[N-]=[N+]=CCOC(F)(F)F conformer 2, 0.17 kJ/mol
N -0.554 -3.369 -0.152
N -0.834 -2.298 -0.397
C -1.185 -1.067 -0.649
C -0.596 0.012 0.162
O 0.664 0.436 -0.435
C 1.300 1.401 0.237
F 2.412 1.701 -0.405
F 1.622 1.033 1.485
F 0.567 2.517 0.352
H -1.731 -0.915 -1.562
H -1.265 0.869 0.184
H -0.399 -0.320 1.180

12
[N-]=[N+]=CCOC(F)(F)F conformer 3, 0.69 kJ/mol
N -0.923 3.100 -1.222
N -0.337 2.141 -1.070
C 0.366 1.059 -0.882
C 0.443 0.500 0.484
O -0.644 -0.418 0.805
C -0.399 -1.699 0.524
F 0.604 -2.204 1.257
F -0.053 -1.892 -0.759
F -1.486 -2.404 0.772
H 0.691 0.552 -1.772
H 0.350 1.282 1.230
H 1.387 -0.017 0.633

12
[N-]=[N+]=CCOC(F)(F)F conformer 4, 17.35 kJ/mol
N 2.015 0.481 2.322
N 0.978 0.721 1.919
C -0.198 0.987 1.451
C -0.640 0.399 0.147
O 0.440 -0.408 -0.331
C 0.209 -1.026 -1.498
F -0.047 -0.166 -2.489
F -0.835 -1.859 -1.436
F 1.281 -1.723 -1.815
H -0.820 1.639 2.037
H -1.527 -0.223 0.276
H -0.857 1.179 -0.584